Geometry, computed (gas phase, Å, at the energy minimum)

CS(=O)(=O)[C@@]12C[C@H]3OCOC[C@H]3[C@@H]1CSCS2, C10H16O4S3:

Rotational constants (GHz): 0.508, 0.352, 0.265

33
CS(=O)(=O)[C@@]12C[C@H]3OCOC[C@H]3[C@@H]1CSCS2
O 0.2857 0.3102 2.8532
S 0.1536 2.5786 -1.9585
H -2.7675 0.4348 -1.8375
C 2.8260 0.1126 2.3481
O -3.1786 -1.0513 -0.5280
H -3.3642 -2.6761 0.6418
C 0.7961 -1.3879 0.3214
H 3.0317 0.4754 3.3527
O 1.4352 2.2423 1.8096
S 2.1605 0.5925 -0.9001
H -0.2582 -2.5587 -1.2177
H -2.6677 -2.9784 -0.9908
S 1.2610 0.8199 1.9323
H -1.8262 2.1920 -0.7610
C -0.5640 0.5871 -0.1059
C -2.6961 -2.2994 -0.1249
H 2.5164 2.6087 -2.0355
C -2.3686 -0.5428 -1.5750
C 1.7941 2.3221 -1.2739
C -0.7771 2.0410 -0.5074
H -0.3033 -0.2859 -2.0493
H -1.1885 0.4002 0.7743
O -1.4219 -2.2125 0.4488
H 3.5777 0.4586 1.6473
H 2.7452 -0.9709 2.3505
C -0.9107 -0.4662 -1.1597
H 0.6497 -1.7502 1.3384
C -0.4485 -1.7625 -0.4914
C 0.8676 0.1576 0.2963
H 1.7054 -1.8295 -0.0844
H -0.5395 2.7028 0.3236
H 1.9353 2.9296 -0.3838
H -2.4605 -1.1936 -2.4534

CS(=O)(=O)[C@@]12CC[C@@H](Br)[C@@H]1OC[C@@H]2CCO, C10H17BrO4S:

Rotational constants (GHz): 0.681, 0.237, 0.215

33
CS(=O)(=O)[C@@]12CC[C@@H](Br)[C@@H]1OC[C@@H]2CCO
O 0.7188 -1.8840 2.8096
H -0.2104 -1.8938 2.5568
O 0.1223 2.3682 -0.2364
H 0.1892 0.4730 1.7862
H 2.5188 -0.1399 1.8616
H -1.5310 1.6401 -1.1689
C 1.4621 -1.9721 1.6096
H 1.2327 1.2628 -2.3313
H 2.4979 -0.7125 0.2076
H 1.5097 2.3795 1.2541
C 0.1083 -1.0092 -1.3616
O -1.6372 -1.6742 1.2350
H 1.1740 -1.2156 -1.2845
S -1.8642 -0.5203 0.4008
H 2.0736 1.6553 -0.2619
C 1.8806 -0.5992 1.1027
C 0.7288 0.3617 0.8449
C -0.4848 1.3731 -1.0230
H -3.4683 0.5838 1.6217
H -2.3050 1.7506 0.9335
C 0.1544 1.1239 -2.3872
H -1.8655 0.7864 2.3787
C -0.2020 -0.3170 -2.6924
C 1.2193 1.7480 0.4188
H -1.2660 -0.3909 -2.9157
H 2.3561 -2.5589 1.8194
O -2.7845 -0.6364 -0.6944
H 0.8877 -2.5043 0.8479
H 0.3624 -0.7220 -3.5286
H -0.4165 -1.9565 -1.2511
C -2.4170 0.7982 1.4445
C -0.2916 0.0186 -0.2733
Br -0.4530 2.3838 -3.7231

CS(=O)(=O)[C@@]12CC[C@@H](Br)[C@@H]1OC[C@H]2CCO, C10H17BrO4S:

Rotational constants (GHz): 0.634, 0.272, 0.252

33
CS(=O)(=O)[C@@]12CC[C@@H](Br)[C@@H]1OC[C@H]2CCO
O -1.9268 0.9283 2.1858
C -1.5128 -0.6582 -1.9067
C 1.0866 -1.9818 0.5382
C -1.2446 0.4472 -0.8858
H -2.0018 0.5327 -0.1117
O 2.3566 0.9562 0.7142
C 1.4315 2.4169 -1.2143
H -1.8102 -1.5784 -1.3986
H -0.0510 -1.8586 -3.0518
H -2.2848 -0.4061 -2.6287
H 1.7999 -0.3557 -1.7008
H -1.1768 1.4057 -1.4015
Br 0.2003 0.4391 -3.9221
H -2.0172 -0.9592 2.8652
C 0.1134 0.0458 -0.2832
H 0.3466 -1.4268 2.9333
H 2.0408 3.2362 -0.8372
C -1.3184 -0.1223 2.9094
C 0.0287 -0.5552 2.3524
H 0.7821 0.2100 2.5290
O 0.2965 2.2868 1.0922
H 2.0616 -1.6182 0.8734
C 0.8438 -0.7837 -1.3958
H 0.9010 -2.9724 0.9472
H -1.1978 0.1496 3.9624
C -0.0082 -0.9862 0.8836
H -0.9669 -1.4847 0.7104
H 0.5070 2.7964 -1.6362
C -0.1555 -0.9061 -2.5455
H -1.2547 1.5992 2.0129
O 1.0444 -2.0861 -0.8777
S 1.0997 1.4555 0.2287
H 1.9870 1.8342 -1.9408